Conformers of Oc1ccccc1CO[C@@H](O)[C@@H]1CCCC[C@H]2CCCCCC[C@H]21, computed (gas phase, atoms numbered as in the SMILES, hydrogens last, ±0.1 kcal/mol)

| conformer | shape | ΔE (kcal/mol) |
| --- | --- | --- |
| 1 | H25-O1-C2-C3 162°; C6-C7-C8-O9 -128°; C7-C8-O9-C10 64°; C8-O9-C10-O11 59°; O9-C10-O11-H33 70°; hydrogen bond O1-H···O9 2.00 Å | 0.00 |
| 2 | H25-O1-C2-C3 -158°; C6-C7-C8-O9 132°; C7-C8-O9-C10 -73°; C8-O9-C10-O11 83°; O9-C10-O11-H33 -68°; hydrogen bond O1-H···O9 1.93 Å | 0.40 |
| 3 | H25-O1-C2-C3 2°; C6-C7-C8-O9 -102°; C7-C8-O9-C10 64°; C8-O9-C10-O11 64°; O9-C10-O11-H33 63° | 2.95 |
| 4 | H25-O1-C2-C3 160°; C6-C7-C8-O9 -132°; C7-C8-O9-C10 163°; C8-O9-C10-O11 78°; O9-C10-O11-H33 -76°; hydrogen bond O1-H···O9 1.89 Å | 3.71 |
| 5 | H25-O1-C2-C3 174°; C6-C7-C8-O9 -3°; C7-C8-O9-C10 166°; C8-O9-C10-O11 66°; O9-C10-O11-H33 -86° | 7.80 |